# Calculated reaction thermochemistry (isolated molecules, 298.15 K, ±0.5 to 1.2 kcal/mol)

reaction,type,reaction enthalpy (kcal/mol),ΔG (kcal/mol)
NC(=O)c1cscc1C(F)(F)F + methane (C) = Cc1cscc1C(N)=O + fluoroform (FC(F)F),exchange of groups with methane,2.8,0.6
NC(=O)c1cscc1C(F)(F)F + methane (C) = Cc1cscc1C(F)(F)F + formamide (NC=O),exchange of groups with methane,5.4,2.3
NC(=O)c1cscc1C(F)(F)F + chlorine (ClCl) = NC(=O)c1c(C(F)(F)F)csc1Cl + hydrogen chloride (Cl),chlorination of the aromatic ring,-22.3,-22.2
NC(=O)c1cscc1C(F)(F)F + nitric acid (O[N+](=O)[O-]) = NC(=O)c1csc([N+](=O)[O-])c1C(F)(F)F + water (O),nitration of the aromatic ring with nitric acid,-15.9,-14.7
NC(=O)c1cscc1C(F)(F)F + chlorine (ClCl) = NC(=O)c1csc(Cl)c1C(F)(F)F + hydrogen chloride (Cl),chlorination of the aromatic ring,-21.0,-20.6
NC(=O)c1cscc1C(F)(F)F + nitric acid (O[N+](=O)[O-]) = NC(=O)c1c(C(F)(F)F)csc1[N+](=O)[O-] + water (O),nitration of the aromatic ring with nitric acid,-19.6,-18.8
NC(=O)c1cscc1C(F)(F)F + water (O) = ammonia (N) + O=C(O)c1cscc1C(F)(F)F,hydrolysis of the C(=O)-N bond,1.6,1.7
CN(CO)C(=O)Cc1cccs1 + nitric acid (O[N+](=O)[O-]) = CN(CO)C(=O)Cc1cc([N+](=O)[O-])cs1 + water (O),nitration of the aromatic ring with nitric acid,-28.1,-26.6
CN(CO)C(=O)Cc1cccs1 + water (O) = CNCO + 2-carboxymethylthiophene (O=C(O)Cc1cccs1),hydrolysis of the C(=O)-N bond,7.8,5.8
CN(CO)C(=O)Cc1cccs1 = CN(C=O)C(=O)Cc1cccs1 + hydrogen ([H][H]),loss of hydrogen from the alcohol,9.1,0.4
CN(CO)C(=O)Cc1cccs1 + chlorine (ClCl) = CN(C(=O)Cc1cccs1)C(O)Cl + hydrogen chloride (Cl),chlorination of a saturated carbon,-32.8,-31.2
CN(CO)C(=O)Cc1cccs1 + methane (C) = 2-ethylthiophene (CCc1cccs1) + CN(C=O)CO,exchange of groups with methane,6.8,4.1
CN(CO)C(=O)Cc1cccs1 + nitric acid (O[N+](=O)[O-]) = CN(CO)C(=O)Cc1sccc1[N+](=O)[O-] + water (O),nitration of the aromatic ring with nitric acid,-29.2,-27.4
CN(CO)C(=O)Cc1cccs1 + chlorine (ClCl) = CN(CO)C(=O)Cc1sccc1Cl + hydrogen chloride (Cl),chlorination of the aromatic ring,-28.6,-27.9
CN(CO)C(=O)Cc1cccs1 + chlorine (ClCl) = CN(CO)C(=O)Cc1ccc(Cl)s1 + hydrogen chloride (Cl),chlorination of the aromatic ring,-24.7,-24.1
C=CCOC(=O)C(O)c1ccccc1 + water (O) = CC(O)COC(=O)C(O)c1ccccc1,addition of water to the C=C bond,-15.2,-3.6
C=CCOC(=O)C(O)c1ccccc1 + methane (C) = C=CCOC=O + CC(O)c1ccccc1,exchange of groups with methane,8.1,5.4
C=CCOC(=O)C(O)c1ccccc1 + water (O) = O=C(OCCCO)C(O)c1ccccc1,addition of water to the C=C bond,-11.6,0.1
C=CCOC(=O)C(O)c1ccccc1 + methane (C) = ethylene (C=C) + CCOC(=O)C(O)c1ccccc1,exchange of groups with methane,3.1,2.2
C=CCOC(=O)C(O)c1ccccc1 + water (O) = allyl alcohol (C=CCO) + O=C(O)C(O)c1ccccc1,hydrolysis of the C(=O)-O bond,4.5,2.7
C=CCOC(=O)C(O)c1ccccc1 + bromine (BrBr) = O=C(OCC(Br)CBr)C(O)c1ccccc1,addition of bromine to the C=C bond,-29.5,-17.0
C=CCOC(=O)C(O)c1ccccc1 + chlorine (ClCl) = C=CC(Cl)OC(=O)C(O)c1ccccc1 + hydrogen chloride (Cl),chlorination of a saturated carbon,-29.7,-28.8
C=CCOC(=O)C(O)c1ccccc1 + hydrogen bromide (Br) = O=C(OCCCBr)C(O)c1ccccc1,addition of hydrogen bromide to the C=C bond,-18.9,-7.3
CC1CCC(C(=O)O)C(C(C)(C)C)C1 + methylamine (CN) = CNC(=O)C1CCC(C)CC1C(C)(C)C + water (O),condensation of the acid with methylamine,-6.9,-6.5
CC1CCC(C(=O)O)C(C(C)(C)C)C1 + methanol (CO) = COC(=O)C1CCC(C)CC1C(C)(C)C + water (O),esterification with methanol,-5.5,-4.1
CC1CCC(C(=O)O)C(C(C)(C)C)C1 + chlorine (ClCl) = CC(C)(C)C1CC(CCl)CCC1C(=O)O + hydrogen chloride (Cl),chlorination of a saturated carbon,-28.7,-28.0
CC1CCC(C(=O)O)C(C(C)(C)C)C1 + methane (C) = ethane (CC) + CC1CCC(C(=O)O)C(C(C)C)C1,exchange of groups with methane,1.5,-0.4
CC1CCC(C(=O)O)C(C(C)(C)C)C1 = CC1CCCC(C(C)(C)C)C1 + carbon dioxide (O=C=O),loss of carbon dioxide,-7.5,-18.7
CC1CCC(C(=O)O)C(C(C)(C)C)C1 + methane (C) = isobutane (CC(C)C) + CC1CCC(C(=O)O)C(C)C1,exchange of groups with methane,-0.6,-3.2
CC1CCC(C(=O)O)C(C(C)(C)C)C1 + chlorine (ClCl) = CC1CCC(C(=O)O)C(C(C)(C)CCl)C1 + hydrogen chloride (Cl),chlorination of a saturated carbon,-27.9,-27.2
Cc1cccc(Cl)c1C(=O)O + methanol (CO) = COC(=O)c1c(C)cccc1Cl + water (O),esterification with methanol,-5.7,-4.5
Cc1cccc(Cl)c1C(=O)O + methane (C) = Cc1cccc(Cl)c1C + formic acid (O=CO),exchange of groups with methane,4.0,2.0
Cc1cccc(Cl)c1C(=O)O + nitric acid (O[N+](=O)[O-]) = Cc1ccc([N+](=O)[O-])c(Cl)c1C(=O)O + water (O),nitration of the aromatic ring with nitric acid,-22.6,-21.3
Cc1cccc(Cl)c1C(=O)O = Cc1cccc(Cl)c1 + carbon dioxide (O=C=O),loss of carbon dioxide,-10.3,-21.3
Cc1cccc(Cl)c1C(=O)O + chlorine (ClCl) = Cc1ccc(Cl)c(Cl)c1C(=O)O + hydrogen chloride (Cl),chlorination of the aromatic ring,-26.7,-26.2
Cc1cccc(Cl)c1C(=O)O + nitric acid (O[N+](=O)[O-]) = Cc1c([N+](=O)[O-])ccc(Cl)c1C(=O)O + water (O),nitration of the aromatic ring with nitric acid,-25.7,-24.1
Cc1cccc(Cl)c1C(=O)O + chlorine (ClCl) = O=C(O)c1c(Cl)cccc1CCl + hydrogen chloride (Cl),chlorination of a saturated carbon,-26.4,-25.5
Cc1cccc(Cl)c1C(=O)O + methylamine (CN) = CNC(=O)c1c(C)cccc1Cl + water (O),condensation of the acid with methylamine,-9.3,-8.6
COc1nc(OC(C)(CNC(C)=O)n2cnnn2)no1 + methane (C) = ethane (CC) + COc1nc(OC(CNC(C)=O)n2cnnn2)no1,exchange of groups with methane,7.0,5.5
COc1nc(OC(C)(CNC(C)=O)n2cnnn2)no1 + methane (C) = CCNC(C)=O + COc1nc(OC(C)n2cnnn2)no1,exchange of groups with methane,6.5,2.8
COc1nc(OC(C)(CNC(C)=O)n2cnnn2)no1 + water (O) = acetic acid (CC(=O)O) + COc1nc(OC(C)(CN)n2cnnn2)no1,hydrolysis of the C(=O)-N bond,7.7,5.4
COc1nc(OC(C)(CNC(C)=O)n2cnnn2)no1 + chlorine (ClCl) = COc1nc(OC(C)(CNC(C)=O)n2nnnc2Cl)no1 + hydrogen chloride (Cl),chlorination of the aromatic ring,-21.0,-19.9
COc1nc(OC(C)(CNC(C)=O)n2cnnn2)no1 + chlorine (ClCl) = COc1nc(OC(C)(C(Cl)NC(C)=O)n2cnnn2)no1 + hydrogen chloride (Cl),chlorination of a saturated carbon,-25.1,-24.7
COc1nc(OC(C)(CNC(C)=O)n2cnnn2)no1 + chlorine (ClCl) = COc1nc(OC(C)(CNC(=O)CCl)n2cnnn2)no1 + hydrogen chloride (Cl),chlorination of a saturated carbon,-26.1,-24.5
COc1nc(OC(C)(CNC(C)=O)n2cnnn2)no1 + nitric acid (O[N+](=O)[O-]) = COc1nc(OC(C)(CNC(C)=O)n2nnnc2[N+](=O)[O-])no1 + water (O),nitration of the aromatic ring with nitric acid,-13.4,-11.6
COCCC(=O)O = CCOC + carbon dioxide (O=C=O),loss of carbon dioxide,-7.2,-17.6
COCCC(=O)O + methylamine (CN) = CNC(=O)CCOC + water (O),condensation of the acid with methylamine,-7.8,-6.9
COCCC(=O)O + methane (C) = acetic acid (CC(=O)O) + CCOC,exchange of groups with methane,1.9,-0.5
COCCC(=O)O + chlorine (ClCl) = COCC(Cl)C(=O)O + hydrogen chloride (Cl),chlorination of a saturated carbon,-25.1,-24.7
COCCC(=O)O + chlorine (ClCl) = COC(Cl)CC(=O)O + hydrogen chloride (Cl),chlorination of a saturated carbon,-34.0,-33.3
COCCC(=O)O + methane (C) = CCCOC + formic acid (O=CO),exchange of groups with methane,9.4,7.6
COCCC(=O)O + methanol (CO) = COCCC(=O)OC + water (O),esterification with methanol,-4.9,-3.6
Oc1nc(C2CC2)co1 + nitric acid (O[N+](=O)[O-]) = O=[N+]([O-])c1oc(O)nc1C1CC1 + water (O),nitration of the aromatic ring with nitric acid,-26.8,-25.3
Oc1nc(C2CC2)co1 + chlorine (ClCl) = Oc1nc(C2(Cl)CC2)co1 + hydrogen chloride (Cl),chlorination of a saturated carbon,-30.1,-29.2
Oc1nc(C2CC2)co1 + chlorine (ClCl) = Oc1nc(C2CC2Cl)co1 + hydrogen chloride (Cl),chlorination of a saturated carbon,-29.6,-29.1
Oc1nc(C2CC2)co1 + chlorine (ClCl) = Oc1nc(C2CC2)c(Cl)o1 + hydrogen chloride (Cl),chlorination of the aromatic ring,-24.7,-24.1
Oc1nc(C2CC2)co1 + hydrogen ([H][H]) = CCCc1coc(O)n1,opening of the three-membered ring with hydrogen,-36.9,-29.1
Oc1nc(C2CC2)co1 + hydrogen ([H][H]) = CC(C)c1coc(O)n1,opening of the three-membered ring with hydrogen,-38.1,-30.2